## Calculated interaction energies (isolated molecules, molecules kept rigid in the shapes that they have in contact, zero with the same shapes far apart, ±0.1 kcal/mol)

### C[C@@](N)(Cl)C#N and c1cc[nH]c1, Cl···C

| distance (Å) | interaction energy (kcal/mol) |
| --- | --- |
| 3.42 | -5.4 |
| 3.62 | -8.1 |
| 3.82 | -8.7 |
| 4.02 | -8.4 |
| 4.22 | -7.5 |
| 4.52 | -6.1 |
| 4.82 | -4.8 |
| 5.32 | -3.1 |
| 5.82 | -2.1 |
| 6.82 | -1.0 |
| 7.82 | -0.5 |
| 9.82 | -0.2 |

### CC(=N)C#N and Nc1ccccc1, C···C

| distance (Å) | interaction energy (kcal/mol) |
| --- | --- |
| 3.01 | -4.2 |
| 3.21 | -6.8 |
| 3.41 | -7.4 |
| 3.61 | -7.1 |
| 3.81 | -6.3 |
| 4.11 | -5.0 |
| 4.41 | -3.8 |
| 4.91 | -2.4 |
| 5.41 | -1.5 |
| 6.41 | -0.6 |
| 7.41 | -0.3 |
| 9.41 | -0.1 |